Electron affinities of radicals, computed (gas phase, 298.15 K, ±3 kJ/mol)

{"radical": "COC(NN)Sc1nccc2cc(CC[O])c(CO)cc12", "anion": "COC(NN)Sc1nccc2cc(CC[O-])c(CO)cc12", "electron_affinity_kj_per_mol": 296}
{"radical": "COC(NN)Sc1nccc2cc(CCO)c(C[O])cc12", "anion": "COC(NN)Sc1nccc2cc(CCO)c(C[O-])cc12", "electron_affinity_kj_per_mol": 300}
{"radical": "COC([O])C(C)c1ncnn1C(N)=O", "anion": "COC([O-])C(C)c1ncnn1C(N)=O", "electron_affinity_kj_per_mol": 264}
{"radical": "COC(O)C(C)c1ncnn1C([NH])=O", "anion": "COC(O)C(C)c1ncnn1C([NH-])=O", "electron_affinity_kj_per_mol": 388}